Vibrations (calculated, isolated molecules, harmonic)

C=C[C@H]1CCC[C@@H]([C@H](O)C2CCCC2)[C@H]1Cc1cccnc1, C20H29NO:

Vibrational wavenumbers, cm⁻¹: 21, 23, 44, 50, 62, 74, 83, 107, 129, 140, 159, 194, 213, 223, 254, 277, 286, 301, 316, 342, 352, 381, 401, 412, 418, 442, 476, 507, 551, 571, 591, 623, 642, 664, 698, 727, 744, 772, 792, 804, 817, 848, 861, 869, 874, 888, 919, 922, 934, 942, 948, 954, 970, 974, 984, 1002, 1004, 1017, 1037, 1044, 1050, 1055, 1061, 1075, 1090, 1095, 1110, 1113, 1122, 1130, 1134, 1158, 1178, 1192, 1204, 1208, 1221, 1242, 1245, 1252, 1262, 1274, 1282, 1290, 1297, 1306, 1313, 1317, 1328, 1331, 1333, 1348, 1349, 1352, 1357, 1368, 1372, 1378, 1384, 1389, 1396, 1398, 1412, 1447, 1458, 1471, 1483, 1489, 1493, 1494, 1496, 1501, 1507, 1513, 1522, 1622, 1640, 1684, 2982, 2986, 3000, 3008, 3012, 3023, 3024, 3030, 3034, 3041, 3042, 3047, 3055, 3074, 3076, 3082, 3087, 3090, 3102, 3114, 3116, 3130, 3142, 3174, 3178, 3182, 3204, 3224, 3834
Zero-point energy: 12.421 eV
Entropy at 298.15 K (vibrations below 60 cm^-1 counted as 60): 627.0 J/(mol K)
Rotational constants (GHz): 0.410, 0.170, 0.143

CN(C)[C@H]1CCC[C@H](C#N)O1, C8H14N2O:

Vibrational wavenumbers, cm⁻¹: 68, 80, 113, 163, 197, 215, 241, 263, 299, 334, 363, 421, 436, 473, 528, 559, 608, 685, 791, 854, 870, 890, 917, 972, 987, 1034, 1073, 1083, 1110, 1117, 1124, 1156, 1183, 1196, 1226, 1261, 1292, 1324, 1342, 1357, 1371, 1377, 1392, 1396, 1440, 1448, 1477, 1483, 1490, 1493, 1507, 1508, 1513, 1529, 2282, 2997, 3000, 3011, 3038, 3051, 3057, 3085, 3089, 3095, 3096, 3106, 3113, 3126, 3142
Zero-point energy: 5.946 eV
Entropy at 298.15 K (vibrations below 60 cm^-1 counted as 60): 429.3 J/(mol K)
Rotational constants (GHz): 1.698, 0.880, 0.702

CN(C)[C@H]1CCC[C@@H](C#N)O1, C8H14N2O:

Vibrational wavenumbers, cm⁻¹: 64, 107, 118, 130, 202, 219, 243, 264, 302, 339, 362, 417, 430, 485, 521, 541, 548, 632, 844, 852, 873, 914, 926, 970, 1033, 1041, 1073, 1085, 1116, 1125, 1130, 1156, 1184, 1196, 1222, 1259, 1293, 1330, 1335, 1341, 1368, 1381, 1394, 1401, 1436, 1446, 1477, 1483, 1490, 1493, 1505, 1509, 1514, 1529, 2300, 2976, 2979, 3000, 3004, 3027, 3053, 3057, 3085, 3094, 3098, 3107, 3113, 3123, 3142
Zero-point energy: 5.939 eV
Entropy at 298.15 K (vibrations below 60 cm^-1 counted as 60): 430.2 J/(mol K)
Rotational constants (GHz): 1.598, 0.816, 0.619

CNc1cc(NN)nnn1, C4H8N6:

Vibrational wavenumbers, cm⁻¹: 59, 114, 134, 159, 196, 225, 260, 297, 407, 460, 478, 495, 548, 596, 661, 696, 792, 808, 852, 933, 1003, 1010, 1088, 1117, 1151, 1162, 1187, 1255, 1275, 1332, 1332, 1403, 1469, 1497, 1523, 1533, 1577, 1601, 1641, 1701, 3019, 3080, 3150, 3241, 3489, 3573, 3592, 3656
Zero-point energy: 3.895 eV
Entropy at 298.15 K (vibrations below 60 cm^-1 counted as 60): 405.4 J/(mol K)
Rotational constants (GHz): 2.039, 1.066, 0.708

C=C[C@H](O/C=C/C(C)(C)C)c1ccc(Cl)cc1, C15H19ClO:

Vibrational wavenumbers, cm⁻¹: 24, 27, 32, 59, 81, 100, 118, 162, 183, 210, 240, 245, 271, 289, 310, 319, 330, 350, 367, 371, 388, 412, 426, 474, 480, 527, 532, 621, 639, 660, 717, 743, 804, 829, 831, 843, 860, 943, 945, 951, 959, 960, 964, 968, 979, 985, 1012, 1026, 1035, 1051, 1056, 1119, 1120, 1170, 1184, 1193, 1223, 1245, 1254, 1293, 1310, 1313, 1316, 1329, 1339, 1360, 1370, 1397, 1401, 1427, 1435, 1463, 1486, 1490, 1495, 1509, 1510, 1526, 1528, 1624, 1645, 1695, 1704, 3020, 3022, 3024, 3030, 3097, 3100, 3105, 3106, 3109, 3110, 3146, 3164, 3169, 3171, 3195, 3211, 3213, 3214, 3241
Zero-point energy: 8.222 eV
Entropy at 298.15 K (vibrations below 60 cm^-1 counted as 60): 567.1 J/(mol K)
Rotational constants (GHz): 0.472, 0.262, 0.192

C=C[C@H](O/C=C\C(C)(C)C)c1ccc(Cl)cc1, C15H19ClO:

Vibrational wavenumbers, cm⁻¹: 4, 21, 36, 60, 78, 84, 117, 163, 178, 202, 229, 252, 267, 280, 294, 302, 321, 341, 372, 386, 394, 414, 428, 481, 540, 566, 580, 612, 639, 701, 728, 730, 742, 800, 838, 844, 864, 923, 927, 948, 950, 953, 962, 964, 985, 996, 1008, 1020, 1035, 1057, 1064, 1113, 1119, 1120, 1164, 1193, 1228, 1247, 1248, 1279, 1284, 1307, 1315, 1322, 1347, 1368, 1395, 1397, 1419, 1437, 1444, 1450, 1484, 1494, 1496, 1506, 1511, 1528, 1529, 1625, 1645, 1693, 1708, 2992, 3024, 3026, 3030, 3097, 3100, 3102, 3107, 3122, 3127, 3157, 3158, 3170, 3174, 3181, 3189, 3212, 3213, 3255
Zero-point energy: 8.216 eV
Entropy at 298.15 K (vibrations below 60 cm^-1 counted as 60): 569.3 J/(mol K)
Rotational constants (GHz): 0.774, 0.186, 0.167